# Bond dissociation enthalpies (computed, gas phase, 298.15 K, some bonds left out, machine-learned potential, ±2 kJ/mol)

## COC1(B(O)O)C(C#N)OCC1S(=O)(=O)Nc1ccccn1

bond	radicals formed	bond dissociation enthalpy (kJ/mol)
N-S	COC1(B(O)O)C(C#N)OCC1[S](=O)=O + [NH]c1ccccn1	283
C-S	COC1(B(O)O)[CH]COC1C#N + O=[S](=O)Nc1ccccn1	288
C-O	methoxy radical, C[O] + N#CC1OCC(S(=O)(=O)Nc2ccccn2)[C]1B(O)O	307
C-O	methyl radical, [CH3] + N#CC1OCC(S(=O)(=O)Nc2ccccn2)C1([O])B(O)O	341
C-H	COC1(B(O)O)[C](C#N)OCC1S(=O)(=O)Nc1ccccn1 + hydrogen atom, [H]	364
C-H	COC1(B(O)O)[C](S(=O)(=O)Nc2ccccn2)COC1C#N + hydrogen atom, [H]	388
C-H	COC1(B(O)O)C(C#N)O[CH]C1S(=O)(=O)Nc1ccccn1 + hydrogen atom, [H]	392
C-B	CO[C]1C(C#N)OCC1S(=O)(=O)Nc1ccccn1 + O[B]O	403
C-H	[CH2]OC1(B(O)O)C(C#N)OCC1S(=O)(=O)Nc1ccccn1 + hydrogen atom, [H]	407
N-H	COC1(B(O)O)C(C#N)OCC1S(=O)(=O)[N]c1ccccn1 + hydrogen atom, [H]	416
C-N	COC1(B(O)O)C(C#N)OCC1S([NH])(=O)=O + [c]1ccccn1	442
C-H	COC1(B(O)O)C(C#N)OCC1S(=O)(=O)Nc1ccc[c]n1 + hydrogen atom, [H]	459
C-C	COC1(B(O)O)[CH]OCC1S(=O)(=O)Nc1ccccn1 + [C]#N	466
C-H	COC1(B(O)O)C(C#N)OCC1S(=O)(=O)Nc1c[c]ccn1 + hydrogen atom, [H]	476
C-H	COC1(B(O)O)C(C#N)OCC1S(=O)(=O)Nc1[c]cccn1 + hydrogen atom, [H]	481
C-H	COC1(B(O)O)C(C#N)OCC1S(=O)(=O)Nc1cc[c]cn1 + hydrogen atom, [H]	484
O-H	COC1(B([O])O)C(C#N)OCC1S(=O)(=O)Nc1ccccn1 + hydrogen atom, [H]	485
B-O	COC1([B]O)C(C#N)OCC1S(=O)(=O)Nc1ccccn1 + hydroxyl radical, [OH]	628

## COC1(B(O)O)CCCCCC1

bond	radicals formed	bond dissociation enthalpy (kJ/mol)
C-O	methoxy radical, C[O] + OB(O)[C]1CCCCCC1	314
C-O	methyl radical, [CH3] + [O]C1(B(O)O)CCCCCC1	323
C-B	CO[C]1CCCCCC1 + O[B]O	391
C-H	[CH2]OC1(B(O)O)CCCCCC1 + hydrogen atom, [H]	396
C-H	COC1(B(O)O)[CH]CCCCC1 + hydrogen atom, [H]	401
C-H	COC1(B(O)O)C[CH]CCCC1 + hydrogen atom, [H]	409
C-H	COC1(B(O)O)CC[CH]CCC1 + hydrogen atom, [H]	411
O-H	COC1(B([O])O)CCCCCC1 + hydrogen atom, [H]	481
B-O	COC1([B]O)CCCCCC1 + hydroxyl radical, [OH]	629

## COC1(Br)CCOC1

bond	radicals formed	bond dissociation enthalpy (kJ/mol)
C-Br	CO[C]1CCOC1 + bromine atom, [Br]	291
C-O	methyl radical, [CH3] + [O]C1(Br)CCOC1	345
C-O	methoxy radical, C[O] + Br[C]1CCOC1	364
C-H	COC1(Br)C[CH]OC1 + hydrogen atom, [H]	395
C-H	COC1(Br)[CH]COC1 + hydrogen atom, [H]	405
C-H	[CH2]OC1(Br)CCOC1 + hydrogen atom, [H]	411